## Calculated electron affinities of radicals (isolated molecules, 298.15 K, ±0.02 eV)

| radical | anion | electron affinity (eV) |
| --- | --- | --- |
| CC([CH]C=O)N[N+](=O)[O-] | CC([CH-]C=O)N[N+](=O)[O-] | 2.772 |
| C=Cc1cc([O])n[nH]1 | C=Cc1cc([O-])n[nH]1 | 2.088 |
| C=CC1=CC(O)=N[N]1 | C=Cc1cc(O)n[n-]1 | 2.656 |
| [NH]Nc1nc[nH]n1 | [NH-]Nc1nc[nH]n1 | 0.263 |
| NNC1=N[N]C=N1 | NNc1nc[n-]n1 | 2.742 |
| CC(C)CCO[O] | CC(C)CCO[O-] | 1.326 |